Calculated bonds broken and formed (gas phase, 298.15 K, bond dissociation enthalpies in kJ/mol, ±3 kJ/mol)

C#Cc1ccc2c(OC)c[nH]c2c1 + chloromethane (CCl) -> COc1c[nH]c2cc(C)ccc12 + chloroacetylene (C#CCl)
Broken: C-C in C#Cc1ccc2c(OC)c[nH]c2c1 587.3, C-Cl in chloromethane (CCl) 349.7
Formed: C-C in COc1c[nH]c2cc(C)ccc12 431.5, C-Cl in chloroacetylene (C#CCl) 458.6
ΔH = 937.0 - 890.1 = 46.9 kJ/mol